A distorted molecule, calculated positions (Å) and forces (eV/Å, ±0.009). Atoms in the order of the SMILES, hydrogens last

## O=C(CCCO)C(=O)CC1CC1

Energy above the relaxed shape: 0.481 eV

O1: at (2.521, -0.096, 1.043); force (-0.723, 0.579, -0.319)
C2: at (1.677, 0.715, 0.684); force (0.989, 0.250, 1.048)
C3: at (1.349, 1.979, 1.462); force (1.023, -1.239, 1.448)
C4: at (0.162, 1.744, 2.425); force (1.153, 1.123, 1.162)
C5: at (-1.092, 1.412, 1.727); force (-1.681, -1.783, 1.607)
O6: at (-0.941, 0.068, 1.249); force (-0.251, -0.032, -0.296)
C7: at (0.909, 0.506, -0.583); force (-0.368, -2.040, -0.124)
O8: at (0.330, 1.408, -1.121); force (-0.228, 0.800, -0.485)
C9: at (0.893, -0.939, -1.099); force (1.935, 2.166, -2.770)
C10: at (-0.206, -1.182, -2.072); force (-1.645, -1.161, -0.107)
C11: at (-0.575, -2.629, -2.416); force (-0.557, 1.016, -1.198)
C12: at (-1.498, -1.866, -1.507); force (0.122, 1.094, -1.558)
H13: at (1.099, 2.758, 0.796); force (-0.163, 0.898, -0.779)
H14: at (2.273, 2.221, 2.047); force (-0.841, -0.066, -0.480)
H15: at (0.426, 0.983, 3.190); force (-0.266, 0.219, -0.649)
H16: at (-0.004, 2.678, 3.011); force (0.173, -0.463, -0.445)
H17: at (-1.954, 1.419, 2.465); force (0.842, 0.115, -0.703)
H18: at (-1.351, 2.054, 0.929); force (0.015, 0.900, -0.912)
H19: at (-1.622, -0.096, 0.587); force (0.174, -0.014, 0.104)
H20: at (0.949, -1.641, -0.345); force (-0.107, -1.296, 1.771)
H21: at (1.912, -1.039, -1.638); force (-1.279, 0.130, 0.678)
H22: at (-0.385, -0.443, -2.870); force (0.257, -0.452, 0.626)
H23: at (-0.017, -3.425, -1.993); force (0.521, -0.449, 0.394)
H24: at (-0.897, -2.836, -3.459); force (0.184, 0.258, 0.932)
H25: at (-2.474, -1.512, -1.903); force (0.851, -0.411, 0.408)
H26: at (-1.455, -2.128, -0.479); force (-0.126, -0.144, 0.646)

Bond to hydrogen, length, relaxed length, force on H away from its neighbour:
C3–H13 1.055 1.089 1.194
C3–H14 1.120 1.089 -0.959
C4–H15 1.111 1.092 -0.660
C4–H16 1.115 1.090 -0.647
C5–H17 1.135 1.091 -1.096
C5–H18 1.056 1.093 1.232
O6–H19 0.964 0.960 -0.192
C9–H20 1.032 1.090 2.170
C9–H21 1.157 1.095 -1.453
C10–H22 1.102 1.080 -0.798
C11–H23 1.060 1.081 0.769
C11–H24 1.111 1.079 -0.976
C12–H25 1.111 1.080 -1.024
C12–H26 1.062 1.081 0.656